Conformers of CC#CCC(=O)Cc1ccc(N)cc1, computed (gas phase, atoms numbered as in the SMILES, hydrogens last, ±0.004 eV):

| conformer | shape | relative energy (eV) |
| --- | --- | --- |
| 1 | C3-C4-C5-O6 -135°; C4-C5-C7-C8 63°; C5-C7-C8-C9 -104°; C10-C11-N12-H24 -156° | 0.000 |
| 2 | C3-C4-C5-O6 135°; C4-C5-C7-C8 -61°; C5-C7-C8-C9 105°; C10-C11-N12-H24 27° | 0.000 |
| 3 | C3-C4-C5-O6 -134°; C4-C5-C7-C8 61°; C5-C7-C8-C9 76°; C10-C11-N12-H24 -156° | 0.001 |
| 4 | C3-C4-C5-O6 -142°; C4-C5-C7-C8 -93°; C5-C7-C8-C9 -52°; C10-C11-N12-H24 -26° | 0.036 |
| 5 | C3-C4-C5-O6 141°; C4-C5-C7-C8 94°; C5-C7-C8-C9 -126°; C10-C11-N12-H24 156° | 0.039 |